Geometry, computed (isolated molecules, Å, at the energy minimum)

CN(C)CC(=O)OCC=O, C6H11NO3

Rotational constants (GHz): 2.826, 0.744, 0.683

21
CN(C)CC(=O)OCC=O
C 1.8758 -1.8630 0.0617
N 1.5062 -0.8287 1.0122
C 0.5484 -1.3017 1.9985
C 1.1285 0.4118 0.3928
C -0.1137 0.3913 -0.4800
O -0.8450 -0.5416 -0.6759
O -0.2992 1.6085 -1.0474
C -1.5074 1.7343 -1.7694
C -2.7058 1.8299 -0.8568
O -2.6391 1.8202 0.3434
H 1.0293 -2.2308 -0.5286
H 2.3083 -2.7013 0.6059
H 2.6349 -1.4742 -0.6174
H -0.4010 -1.6256 1.5595
H 0.9875 -2.1403 2.5372
H 0.3479 -0.5063 2.7152
H 0.9534 1.1683 1.1606
H 1.9488 0.7807 -0.2266
H -1.4309 2.6528 -2.3501
H -1.6546 0.8951 -2.4513
H -3.6723 1.9203 -1.3833

C=C(CO/C=C/C(C)=O)c1ccc(C)cc1, C14H16O2

Rotational constants (GHz): 1.032, 0.208, 0.184

32
C=C(CO/C=C/C(C)=O)c1ccc(C)cc1
C -3.2136 0.3742 -0.4030
C -1.9127 0.2465 -0.1160
C -0.9893 1.3897 -0.4011
O 0.0646 0.9236 -1.2445
C 1.0188 1.8117 -1.5490
C 1.1009 3.0952 -1.1600
C 2.2085 3.9691 -1.5692
C 3.3042 3.4197 -2.4535
O 2.2363 5.1287 -1.1964
C -1.3492 -0.9593 0.5273
C -0.2187 -0.8857 1.3447
C 0.2779 -2.0166 1.9792
C -0.3252 -3.2617 1.8115
C 0.1971 -4.4756 2.5247
C -1.4371 -3.3402 0.9738
C -1.9382 -2.2123 0.3396
H -3.9309 -0.3889 -0.1385
H -3.5883 1.2621 -0.8923
H -0.5539 1.7850 0.5211
H -1.5259 2.1983 -0.8994
H 1.7666 1.3586 -2.1844
H 0.3570 3.5626 -0.5326
H 3.7946 2.5688 -1.9818
H 2.8966 3.0848 -3.4070
H 4.0308 4.2063 -2.6280
H 0.2819 0.0600 1.4988
H 1.1509 -1.9291 2.6133
H 1.2816 -4.4442 2.6127
H -0.2142 -4.5356 3.5331
H -0.0786 -5.3880 1.9996
H -1.9097 -4.2994 0.8056
H -2.7830 -2.3081 -0.3286

CN(/C=C/c1ccncc1)CC(F)F, C10H12F2N2

Rotational constants (GHz): 1.579, 0.256, 0.244

26
CN(/C=C/c1ccncc1)CC(F)F
C -2.0496 0.8821 1.6223
N -0.6510 0.5355 1.7576
C 0.0893 0.3431 0.6171
C -0.3425 0.4911 -0.6518
C 0.5236 0.3447 -1.8166
C -0.0355 0.1295 -3.0792
C 0.7906 -0.0381 -4.1814
N 2.1246 -0.0054 -4.1288
C 2.6581 0.2158 -2.9228
C 1.9209 0.4013 -1.7635
C -0.2314 -0.1622 2.9475
C -0.6005 -1.6304 2.9473
F -1.9527 -1.7687 2.9732
F -0.1133 -2.2153 4.0708
H -2.6355 0.0880 1.1510
H -2.1357 1.7852 1.0191
H -2.4623 1.0760 2.6083
H 1.1195 0.0650 0.8094
H -1.3871 0.6910 -0.8487
H -1.1097 0.0835 -3.1993
H 0.3586 -0.2104 -5.1591
H 3.7394 0.2568 -2.8845
H 2.4389 0.6108 -0.8381
H -0.6830 0.2973 3.8263
H 0.8524 -0.0915 3.0435
H -0.2263 -2.1746 2.0804

CN(/C=C\c1ccncc1)CC(F)F, C10H12F2N2

Rotational constants (GHz): 1.548, 0.331, 0.297

26
CN(/C=C\c1ccncc1)CC(F)F
C -0.4639 1.1714 1.1615
N -1.0222 -0.1628 1.1943
C -1.4275 -0.8315 0.0650
C -1.0547 -0.6478 -1.2204
C 0.0825 0.1095 -1.7440
C 1.3249 0.1478 -1.1038
C 2.3777 0.8345 -1.6929
N 2.2949 1.4751 -2.8620
C 1.1122 1.4195 -3.4829
C 0.0014 0.7591 -2.9794
C -1.1862 -0.8075 2.4670
C 0.0377 -1.6006 2.8682
F 1.0994 -0.7638 3.0145
F -0.1786 -2.1941 4.0691
H -0.8033 1.6720 0.2574
H -0.8291 1.7198 2.0296
H 0.6265 1.1913 1.1765
H -2.1955 -1.5724 0.2656
H -1.6569 -1.1638 -1.9564
H 1.4804 -0.3760 -0.1711
H 3.3431 0.8649 -1.2033
H 1.0531 1.9305 -4.4354
H -0.9245 0.7553 -3.5386
H -2.0326 -1.4957 2.4303
H -1.3731 -0.0674 3.2467
H 0.3143 -2.3673 2.1445

CO[C@@H](c1cccc(Br)c1)C(C)(C)C, C12H17BrO

Rotational constants (GHz): 0.863, 0.271, 0.257

31
CO[C@@H](c1cccc(Br)c1)C(C)(C)C
C -0.6043 0.6298 -2.7463
O 0.2327 0.9567 -1.6574
C -0.3530 0.6526 -0.4061
C -0.4143 -0.8442 -0.1828
C -1.4905 -1.4210 0.4873
C -1.5354 -2.7929 0.7087
C -0.5092 -3.6128 0.2547
C 0.5521 -3.0299 -0.4253
Br 1.9515 -4.1309 -1.0635
C 0.6127 -1.6632 -0.6513
C 0.4316 1.4271 0.6744
C -0.1711 1.1477 2.0487
C 0.3027 2.9192 0.3684
C 1.9067 1.0344 0.6738
H -0.8254 -0.4397 -2.7791
H -1.5465 1.1829 -2.6907
H -0.0743 0.9134 -3.6507
H -1.3845 1.0349 -0.3910
H -2.3001 -0.7934 0.8363
H -2.3757 -3.2298 1.2296
H -0.5342 -4.6800 0.4154
H 1.4388 -1.2322 -1.1975
H -0.0613 0.1016 2.3324
H 0.3359 1.7557 2.7984
H -1.2329 1.4011 2.0761
H 0.8182 3.5022 1.1322
H -0.7454 3.2249 0.3621
H 0.7354 3.1566 -0.6008
H 2.4450 1.6414 1.4027
H 2.0420 -0.0120 0.9469
H 2.3529 1.1997 -0.3057

CCOC(=O)/C=C\Cc1ccccc1, C12H14O2

Rotational constants (GHz): 1.861, 0.280, 0.257

28
CCOC(=O)/C=C\Cc1ccccc1
C 3.2892 -3.8550 1.3700
C 2.8584 -2.4285 1.1465
O 1.4207 -2.4125 1.1508
C 0.8668 -1.2009 0.9662
O 1.5215 -0.1951 0.8147
C -0.6056 -1.3138 0.9608
C -1.4583 -0.2823 0.9879
C -1.1362 1.1823 1.0311
C -1.3768 1.8061 -0.3248
C -2.6021 2.3890 -0.6409
C -2.8269 2.9275 -1.9043
C -1.8238 2.8879 -2.8654
C -0.5966 2.3086 -2.5563
C -0.3747 1.7684 -1.2953
H 2.8975 -4.5026 0.5885
H 4.3762 -3.9156 1.3568
H 2.9348 -4.2190 2.3320
H 3.2072 -2.0389 0.1914
H 3.2187 -1.7630 1.9290
H -0.9876 -2.3242 0.9347
H -2.5154 -0.5238 0.9523
H -0.1042 1.3349 1.3308
H -1.7906 1.6574 1.7639
H -3.3833 2.4286 0.1081
H -3.7811 3.3805 -2.1346
H -1.9943 3.3091 -3.8460
H 0.1893 2.2794 -3.2980
H 0.5772 1.3158 -1.0498